# Bond dissociation enthalpies, calculated (isolated molecules, 298.15 K, some bonds left out, ±0.5 kcal/mol)

## CC(=O)Nc1ccc2c(C(C)(C)C)c[nH]c2c1

| bond | radicals formed | bond dissociation enthalpy (kcal/mol) |
| --- | --- | --- |
| C-C | methyl radical ([CH3]) + CC(C)(C)c1c[nH]c2cc(N[C]=O)ccc12 | 87.7 |
| C-N | acetyl radical (C[C]=O) + CC(C)(C)c1c[nH]c2cc([NH])ccc12 | 81.1 |
| C-N | CC([NH])=O + CC(C)(C)c1c[nH]c2c[c]ccc12 | 110.5 |
| C-C | CC(=O)Nc1ccc2[c]c[nH]c2c1 + tert-butyl radical (C[C](C)C) | 106.6 |
| C-C | C[C](C)c1c[nH]c2cc(NC(C)=O)ccc12 + methyl radical ([CH3]) | 76.9 |
| C-H | [CH2]C(=O)Nc1ccc2c(C(C)(C)C)c[nH]c2c1 + hydrogen atom ([H]) | 97.6 |
| N-H | CC(=O)[N]c1ccc2c(C(C)(C)C)c[nH]c2c1 + hydrogen atom ([H]) | 93.2 |
| C-H | CC(=O)Nc1[c]cc2c(C(C)(C)C)c[nH]c2c1 + hydrogen atom ([H]) | 113.2 |
| C-H | CC(=O)Nc1c[c]c2c(C(C)(C)C)c[nH]c2c1 + hydrogen atom ([H]) | 112.0 |
| C-H | [CH2]C(C)(C)c1c[nH]c2cc(NC(C)=O)ccc12 + hydrogen atom ([H]) | 101.9 |
| C-H | CC(=O)Nc1ccc2c(C(C)(C)C)[c][nH]c2c1 + hydrogen atom ([H]) | 118.7 |
| N-H | CC(=O)Nc1ccc2c(c1)[N]C=C2C(C)(C)C + hydrogen atom ([H]) | 89.6 |
| C-H | CC(=O)Nc1[c]c2[nH]cc(C(C)(C)C)c2cc1 + hydrogen atom ([H]) | 114.0 |

## CSCC(N)CC(N)=O

| bond | radicals formed | bond dissociation enthalpy (kcal/mol) |
| --- | --- | --- |
| C-S | methyl radical ([CH3]) + NC(=O)CC(N)C[S] | 73.8 |
| C-S | C[S] + [CH2]C(N)CC(N)=O | 74.9 |
| C-C | [CH2]SC + N[CH]CC(N)=O | 76.6 |
| C-N | CSC[CH]CC(N)=O + amino radical ([NH2]) | 87.5 |
| C-C | CSC[CH]N + [CH2]C(N)=O | 80.4 |
| C-C | [CH2]C(N)CSC + N[C]=O | 89.8 |
| C-N | CSCC(N)C[C]=O + amino radical ([NH2]) | 100.1 |
| C-H | [CH2]SCC(N)CC(N)=O + hydrogen atom ([H]) | 94.8 |
| C-H | CS[CH]C(N)CC(N)=O + hydrogen atom ([H]) | 94.1 |
| C-H | CSC[C](N)CC(N)=O + hydrogen atom ([H]) | 90.4 |
| N-H | CSCC([NH])CC(N)=O + hydrogen atom ([H]) | 101.2 |
| C-H | CSCC(N)[CH]C(N)=O + hydrogen atom ([H]) | 97.1 |
| N-H | CSCC(N)CC([NH])=O + hydrogen atom ([H]) | 114.2 |

## O=CC1CN(Br)CCO1

| bond | radicals formed | bond dissociation enthalpy (kcal/mol) |
| --- | --- | --- |
| C-C | formyl radical ([CH]=O) + BrN1C[CH]OCC1 | 80.0 |
| Br-N | O=CC1C[N]CCO1 + bromine atom ([Br]) | 48.0 |
| C-H | O=[C]C1CN(Br)CCO1 + hydrogen atom ([H]) | 90.4 |
| C-H | O=CC1CN(Br)C[CH]O1 + hydrogen atom ([H]) | 97.4 |

## O=CC1CCN(F)C1

| bond | radicals formed | bond dissociation enthalpy (kcal/mol) |
| --- | --- | --- |
| C-C | formyl radical ([CH]=O) + FN1C[CH]CC1 | 81.1 |
| F-N | O=CC1CC[N]C1 + fluorine atom ([F]) | 69.2 |
| C-H | O=[C]C1CCN(F)C1 + hydrogen atom ([H]) | 89.6 |
| C-H | O=C[C]1CCN(F)C1 + hydrogen atom ([H]) | 87.9 |
| C-H | O=CC1[CH]CN(F)C1 + hydrogen atom ([H]) | 98.7 |

## O=CC=CC=NOC(F)(F)F

| bond | radicals formed | bond dissociation enthalpy (kcal/mol) |
| --- | --- | --- |
| C-C | formyl radical ([CH]=O) + [CH]=CC=NOC(F)(F)F | 97.0 |
| C-C | [CH]=CC=O + [CH]=NOC(F)(F)F | 112.9 |
| N-O | [N]=CC=CC=O + [O]C(F)(F)F | 64.0 |
| C-O | [O]N=CC=CC=O + F[C](F)F | 78.8 |
| C-F | O=CC=CC=NO[C](F)F + fluorine atom ([F]) | 128.4 |
| C-H | O=[C]C=CC=NOC(F)(F)F + hydrogen atom ([H]) | 91.1 |
| C-H | O=C[C]=CC=NOC(F)(F)F + hydrogen atom ([H]) | 113.7 |
| C-H | O=CC=[C]C=NOC(F)(F)F + hydrogen atom ([H]) | 105.4 |
| C-H | O=CC=C[C]=NOC(F)(F)F + hydrogen atom ([H]) | 107.4 |

## CC(OO)c1ccc(N)cc1

| bond | radicals formed | bond dissociation enthalpy (kcal/mol) |
| --- | --- | --- |
| C-O | C[CH]c1ccc(N)cc1 + [O]O | 59.9 |
| O-O | CC([O])c1ccc(N)cc1 + hydroxyl radical ([OH]) | 46.5 |
| C-N | CC(OO)c1cc[c]cc1 + amino radical ([NH2]) | 104.5 |
| C-H | [CH2]C(OO)c1ccc(N)cc1 + hydrogen atom ([H]) | 103.0 |
| O-H | CC(O[O])c1ccc(N)cc1 + hydrogen atom ([H]) | 86.2 |
| C-H | CC(OO)c1[c]cc(N)cc1 + hydrogen atom ([H]) | 112.8 |
| C-H | CC(OO)c1c[c]c(N)cc1 + hydrogen atom ([H]) | 113.3 |
| N-H | CC(OO)c1ccc([NH])cc1 + hydrogen atom ([H]) | 91.0 |

## O=C(CBr)c1cccc(S)c1

| bond | radicals formed | bond dissociation enthalpy (kcal/mol) |
| --- | --- | --- |
| C-C | O=[C]c1cccc(S)c1 + [CH2]Br | 81.4 |
| C-Br | [CH2]C(=O)c1cccc(S)c1 + bromine atom ([Br]) | 62.4 |
| C-C | O=[C]CBr + Sc1c[c]ccc1 | 97.0 |
| C-S | O=C(CBr)c1c[c]ccc1 + sulfanyl radical ([SH]) | 87.8 |
| C-H | O=C([CH]Br)c1cccc(S)c1 + hydrogen atom ([H]) | 91.8 |
| C-H | O=C(CBr)c1[c]ccc(S)c1 + hydrogen atom ([H]) | 112.7 |
| C-H | O=C(CBr)c1c[c]cc(S)c1 + hydrogen atom ([H]) | 113.2 |
| C-H | O=C(CBr)c1cc[c]c(S)c1 + hydrogen atom ([H]) | 113.3 |
| S-H | O=C(CBr)c1cccc([S])c1 + hydrogen atom ([H]) | 81.1 |
| C-H | O=C(CBr)c1[c]c(S)ccc1 + hydrogen atom ([H]) | 112.2 |

## OCCc1ccc(Br)o1

| bond | radicals formed | bond dissociation enthalpy (kcal/mol) |
| --- | --- | --- |
| C-O | hydroxyl radical ([OH]) + [CH2]Cc1ccc(Br)o1 | 95.8 |
| C-C | [CH2]O + [CH2]c1ccc(Br)o1 | 72.1 |
| C-C | [CH2]CO + Brc1cc[c]o1 | 114.2 |
| C-Br | OCCc1cc[c]o1 + bromine atom ([Br]) | 86.0 |
| O-H | [O]CCc1ccc(Br)o1 + hydrogen atom ([H]) | 106.1 |
| C-H | O[CH]Cc1ccc(Br)o1 + hydrogen atom ([H]) | 95.7 |
| C-H | OC[CH]c1ccc(Br)o1 + hydrogen atom ([H]) | 86.6 |
| C-H | OCCc1[c]cc(Br)o1 + hydrogen atom ([H]) | 120.0 |
| C-H | OCCc1c[c]c(Br)o1 + hydrogen atom ([H]) | 121.1 |